**Conformers (calculated, gas phase, atoms numbered as in the SMILES, hydrogens last, ±0.4 kJ/mol)**

C[C@@H](Oc1ccccc1)S(C)(=O)=O

| conformer | shape | relative energy (kJ/mol) |
| --- | --- | --- |
| 1 | C1-C2-O3-C4 -133°; C2-O3-C4-C5 148°; C1-C2-S10-C11 -68° | 0.0 |
| 2 | C1-C2-O3-C4 -147°; C2-O3-C4-C5 -147°; C1-C2-S10-C11 -173° | 3.7 |
| 3 | C1-C2-O3-C4 -89°; C2-O3-C4-C5 -174°; C1-C2-S10-C11 -70° | 5.4 |
| 4 | C1-C2-O3-C4 19°; C2-O3-C4-C5 74°; C1-C2-S10-C11 -177° | 6.2 |

C[C@@H](Oc1ccccn1)C(F)F

| conformer | shape | relative energy (kJ/mol) |
| --- | --- | --- |
| 1 | C1-C2-O3-C4 -157°; C2-O3-C4-C5 175°; C1-C2-C10-F11 -52° | 0.0 |
| 2 | C1-C2-O3-C4 -85°; C2-O3-C4-C5 -179°; C1-C2-C10-F11 -62° | 6.4 |
| 3 | C1-C2-O3-C4 65°; C2-O3-C4-C5 -173°; C1-C2-C10-F11 -174° | 11.0 |

C[C@@H](Oc1cccnc1)N(C)[C@H](Cl)P(C)C

| conformer | shape | relative energy (kJ/mol) |
| --- | --- | --- |
| 1 | C1-C2-O3-C4 -171°; C2-O3-C4-C5 -166°; C1-C2-N10-C11 -49°; C2-N10-C12-Cl13 -76°; N10-C12-P14-C15 -168° | 0.0 |
| 2 | C1-C2-O3-C4 -92°; C2-O3-C4-C5 -168°; C1-C2-N10-C11 -76°; C2-N10-C12-Cl13 64°; N10-C12-P14-C15 -69° | 11.0 |
| 3 | C1-C2-O3-C4 -90°; C2-O3-C4-C5 8°; C1-C2-N10-C11 -77°; C2-N10-C12-Cl13 62°; N10-C12-P14-C15 -71° | 11.1 |
| 4 | C1-C2-O3-C4 -89°; C2-O3-C4-C5 123°; C1-C2-N10-C11 49°; C2-N10-C12-Cl13 -72°; N10-C12-P14-C15 -69° | 12.8 |
| 5 | C1-C2-O3-C4 54°; C2-O3-C4-C5 24°; C1-C2-N10-C11 45°; C2-N10-C12-Cl13 -72°; N10-C12-P14-C15 -69° | 12.9 |

C[C@@H](Oc1cccnc1)OC(C)(C)C

| conformer | shape | relative energy (kJ/mol) |
| --- | --- | --- |
| 1 | C1-C2-O3-C4 60°; C2-O3-C4-C5 24°; C1-C2-O10-C11 154°; C2-O10-C11-C12 172° | 0.0 |
| 2 | C1-C2-O3-C4 -90°; C2-O3-C4-C5 -168°; C1-C2-O10-C11 154°; C2-O10-C11-C12 -73° | 1.0 |
| 3 | C1-C2-O3-C4 58°; C2-O3-C4-C5 -156°; C1-C2-O10-C11 154°; C2-O10-C11-C12 172° | 1.2 |
| 4 | C1-C2-O3-C4 58°; C2-O3-C4-C5 -160°; C1-C2-O10-C11 166°; C2-O10-C11-C12 -46° | 1.8 |
| 5 | C1-C2-O3-C4 -94°; C2-O3-C4-C5 -164°; C1-C2-O10-C11 174°; C2-O10-C11-C12 -152° | 2.9 |

C[C@@H](Oc1cccnc1)SCNC(=O)Nc1ccccc1

| conformer | shape | relative energy (kJ/mol) |
| --- | --- | --- |
| 1 | C1-C2-O3-C4 -167°; C2-O3-C4-C5 4°; C1-C2-S10-C11 -58°; C2-S10-C11-N12 -71°; S10-C11-N12-C13 104° | 0.0 |
| 2 | C1-C2-O3-C4 63°; C2-O3-C4-C5 -90°; C1-C2-S10-C11 -26°; C2-S10-C11-N12 -80°; S10-C11-N12-C13 119° | 10.2 |
| 3 | C1-C2-O3-C4 -86°; C2-O3-C4-C5 9°; C1-C2-S10-C11 -173°; C2-S10-C11-N12 -49°; S10-C11-N12-C13 -88° | 16.0 |
| 4 | C1-C2-O3-C4 -168°; C2-O3-C4-C5 25°; C1-C2-S10-C11 117°; C2-S10-C11-N12 166°; S10-C11-N12-C13 -84° | 21.4 |

C[C@@H](Oc1cnc(C(=O)Cn2cnnc2C(F)(F)F)o1)C(F)(F)F

| conformer | shape | relative energy (kJ/mol) |
| --- | --- | --- |
| 1 | C1-C2-O3-C4 -157°; C2-O3-C4-C5 -154°; N6-C7-C8-O9 178°; C7-C8-C10-N11 -171°; C8-C10-N11-C12 -87° | 0.0 |
| 2 | C1-C2-O3-C4 -80°; C2-O3-C4-C5 174°; N6-C7-C8-O9 -177°; C7-C8-C10-N11 -167°; C8-C10-N11-C12 -84° | 1.9 |
| 3 | C1-C2-O3-C4 -144°; C2-O3-C4-C5 -13°; N6-C7-C8-O9 179°; C7-C8-C10-N11 168°; C8-C10-N11-C12 87° | 2.8 |
| 4 | C1-C2-O3-C4 -145°; C2-O3-C4-C5 -10°; N6-C7-C8-O9 -178°; C7-C8-C10-N11 -168°; C8-C10-N11-C12 -85° | 3.6 |
| 5 | C1-C2-O3-C4 -87°; C2-O3-C4-C5 -173°; N6-C7-C8-O9 -179°; C7-C8-C10-N11 177°; C8-C10-N11-C12 110° | 6.5 |